## Electron affinities of radicals (calculated, isolated molecules, 298.15 K, machine-learned potential, ±0.03 eV)

radical                                      anion                                         electron affinity (eV)
O=C(Oc1cnno1)c1ccc([N]S(=O)(=O)c2ccccc2)nn1  O=C(Oc1cnno1)c1ccc([N-]S(=O)(=O)c2ccccc2)nn1  4.411